Computed geometry (gas phase, Å, at the energy minimum):

C#CCC(=O)CCC=O, C7H8O2:

Rotational constants (GHz): 3.013, 0.951, 0.917

17
C#CCC(=O)CCC=O
C -1.518 -0.221 1.075
H 0.090 1.081 -0.568
C 2.503 0.337 0.489
H -1.162 0.584 1.724
O 0.179 -1.854 0.739
H 3.599 0.224 0.540
H -4.002 1.094 -1.370
C 0.340 0.031 -0.712
H -1.953 -0.996 1.702
C -2.497 0.306 0.130
H 2.087 -1.236 -0.850
C 1.841 -0.176 -0.758
H 2.294 0.327 -1.615
C -3.292 0.725 -0.672
O 1.899 0.849 1.402
C -0.285 -0.793 0.394
H -0.123 -0.281 -1.650

C=C(C)C(=O)CCC(=O)C(C)=O, C9H12O3:

Rotational constants (GHz): 1.765, 0.528, 0.478

24
C=C(C)C(=O)CCC(=O)C(C)=O
H -0.425 -1.433 1.520
H 1.605 -0.717 -4.132
C 1.624 -0.998 -3.085
C -0.328 0.526 0.698
H -1.715 -2.447 -0.332
H -0.015 3.299 0.796
H 1.529 2.570 1.167
C -0.154 1.446 1.855
O 1.016 -2.229 -0.590
O -0.763 -1.128 -3.288
C 0.084 -1.689 -1.146
C 0.528 2.745 1.560
C -1.249 -1.471 -0.474
H 2.073 -0.207 -2.485
H -1.053 0.149 3.269
H -1.890 -0.879 -1.120
O 0.119 0.836 -0.393
H 0.599 3.352 2.460
H 2.225 -1.893 -2.932
C -0.573 1.097 3.077
H -1.990 -0.647 1.384
H -0.435 1.759 3.920
C 0.228 -1.239 -2.603
C -1.039 -0.801 0.875

C=C(C)C(=O)CCC(=O)C1CCC1, C11H16O2:

Rotational constants (GHz): 1.701, 0.402, 0.368

29
C=C(C)C(=O)CCC(=O)C1CCC1
H 3.153 -1.246 -2.347
C 0.779 -0.439 -1.757
H 3.767 -3.068 0.806
H 2.035 -3.410 0.991
H 4.343 -2.261 -1.371
H 0.777 -1.102 -2.624
C -0.546 1.278 -0.489
C -1.931 2.693 1.222
H -2.612 1.782 -0.663
H -1.348 -0.499 -1.358
H 2.703 -1.954 1.686
H -3.141 -0.136 0.813
H 1.550 0.313 -1.925
C 2.492 -1.885 -0.438
C 2.774 -2.626 0.832
H -0.862 0.737 -2.508
C -1.871 1.619 0.123
C 1.146 -1.250 -0.530
C -2.903 1.782 2.005
H -1.583 0.062 1.636
H -0.961 2.771 1.710
H -3.941 2.021 1.779
C -2.409 0.588 1.161
C -0.569 0.229 -1.584
H -2.779 1.719 3.083
O 0.493 1.790 -0.127
O 0.348 -1.400 0.376
C 3.372 -1.790 -1.440
H -2.274 3.685 0.939

C=C(C)C(=O)CCC(=O)CC#N, C9H11NO2:

Rotational constants (GHz): 2.150, 0.441, 0.428

23
C=C(C)C(=O)CCC(=O)CC#N
H -2.509 -1.060 0.391
C 0.802 -0.292 -0.155
C -3.645 1.567 -0.860
C -0.353 -1.109 0.394
O -1.379 1.146 1.764
H -2.657 2.860 0.473
C -2.437 2.015 -0.174
H -0.298 -2.125 0.003
H 3.206 1.125 -0.150
H 3.486 -2.197 0.882
H 1.686 -2.477 1.160
H -0.254 -1.171 1.478
N -4.597 1.177 -1.387
H 3.126 0.204 -1.632
H -1.783 -0.382 -1.057
C 2.468 -1.869 0.730
H -1.698 2.318 -0.918
C 3.265 0.117 -0.556
C 2.202 -0.751 0.044
O 0.583 0.746 -0.755
C -1.791 0.909 0.655
C -1.674 -0.460 0.024
H 4.252 -0.293 -0.355

C=C(C)C(=O)CCC(=O)COC, C9H14O3:

Rotational constants (GHz): 2.201, 0.400, 0.385

26
C=C(C)C(=O)CCC(=O)COC
H -1.311 -0.915 -1.494
C -1.222 0.474 0.151
H 0.203 3.506 -0.594
C -1.111 -0.924 -0.422
H 2.727 -2.625 -0.951
H -1.843 -1.588 0.039
C -0.364 4.121 1.908
O 1.117 -0.847 0.407
H 0.598 3.908 2.382
C -0.294 -3.597 -1.338
C 0.617 -2.848 -0.707
H 2.173 -4.307 -0.848
C -0.342 1.445 -0.597
H -0.043 -4.583 -1.704
H -2.247 0.845 0.077
H -1.303 -3.250 -1.508
H -0.960 0.499 1.206
H 1.097 2.479 0.547
O 0.027 1.248 -1.733
O -0.808 3.016 1.152
H -0.258 5.011 1.281
C 0.277 -1.490 -0.195
C 2.023 -3.300 -0.465
C 0.103 2.694 0.131
H 2.255 -3.280 0.598
H -1.110 4.308 2.674

C=C(C)C(=O)CCC(=O)OC, C8H12O3:

Rotational constants (GHz): 2.454, 0.551, 0.514

23
C=C(C)C(=O)CCC(=O)OC
H -3.081 3.319 1.949
C -1.305 0.726 -1.084
H 3.200 -2.445 -1.290
C 2.308 -1.834 -1.271
H 0.790 0.551 -1.541
H 0.923 -3.368 1.175
C -2.074 3.063 1.641
C 1.744 -2.671 1.010
O 0.011 2.098 0.394
C 0.258 -1.008 -0.183
H 2.672 -3.229 0.909
H -1.541 3.945 1.294
C 1.493 -1.841 -0.210
H -1.575 1.305 -1.968
C -0.064 -0.100 -1.355
O -0.489 -1.067 0.775
C -1.071 1.704 0.038
H 2.111 -1.225 -2.141
H -2.155 0.100 -0.827
O -2.226 2.120 0.575
H -1.523 2.613 2.462
H -0.204 -0.715 -2.246
H 1.799 -2.040 1.895